Reaction enthalpies from bond strengths, calculated (gas phase, 298.15 K, bond dissociation enthalpies in kcal/mol, ±0.5 kcal/mol):

CS(=O)(=O)CC=C=CC(=O)O + Cl → O=C(O)C=C=CCl + CS(C)(=O)=O: ΔH 11.2 kcal/mol
  broken: C-C in CS(=O)(=O)CC=C=CC(=O)O 81.4, Cl-H in Cl 103.0
  formed: C-Cl in O=C(O)C=C=CCl 68.6, C-H in CS(C)(=O)=O 104.6